**Geometry and vibrations, computed (isolated molecules, Å, at the energy minimum)**

**COC(=O)[C@@H]1CCC(=O)[C@@H](C=O)C1, C9H12O4**

Vibrational wavenumbers, cm⁻¹: 26, 48, 77, 89, 114, 149, 157, 198, 241, 252, 296, 304, 368, 414, 464, 475, 526, 671, 682, 734, 752, 785, 833, 870, 901, 939, 960, 987, 1009, 1056, 1065, 1113, 1156, 1156, 1186, 1193, 1214, 1230, 1255, 1277, 1294, 1326, 1330, 1361, 1367, 1380, 1412, 1424, 1469, 1480, 1486, 1497, 1508, 1509, 1755, 1786, 1793, 2950, 3019, 3037, 3056, 3065, 3067, 3075, 3104, 3114, 3121, 3149, 3182
Zero-point energy: 127.7 kcal/mol
Entropy at 298.15 K (vibrations below 60 cm^-1 counted as 60): 475.4 J/(mol K)
Rotational constants (GHz): 1.475, 0.472, 0.422

25
COC(=O)[C@@H]1CCC(=O)[C@@H](C=O)C1
O 3.5396 1.0637 0.7157
C 2.4595 0.5484 0.5384
H 2.8028 0.3297 -1.5219
O 1.6935 -2.4731 -0.8436
H -0.2963 -1.1685 0.2186
H -4.5923 -0.6185 0.7057
H -0.7107 0.5979 1.9164
O -2.6364 -0.3833 0.2867
H 1.4396 -0.6000 1.9769
C 2.1036 -0.0974 -0.7991
C 0.6550 0.1243 -1.2245
C 0.0136 0.7558 1.1187
H 1.7190 1.0773 2.4509
H 3.5331 -1.7583 -0.4561
H -0.0440 1.8069 0.8241
H -4.1856 0.9678 -0.0085
C -0.3296 -0.1221 -0.0891
C 2.4723 -1.5655 -0.6910
C -4.0020 -0.1028 -0.0423
C -1.7383 0.1773 -0.5385
H -4.2332 -0.4727 -1.0373
C 1.4189 0.4372 1.6243
O -2.0409 0.8542 -1.4883
H 0.5339 1.1509 -1.5712
H 0.4251 -0.5293 -2.0650

**COC(=O)[C@@H]1CCC(=O)[C@H](C=O)C1, C9H12O4**

Vibrational wavenumbers, cm⁻¹: 25, 54, 79, 83, 123, 148, 157, 181, 244, 277, 301, 315, 356, 376, 444, 480, 554, 630, 686, 711, 753, 795, 827, 884, 902, 926, 953, 1001, 1030, 1063, 1076, 1110, 1133, 1158, 1179, 1186, 1210, 1225, 1258, 1271, 1282, 1320, 1336, 1354, 1362, 1385, 1415, 1420, 1476, 1480, 1496, 1497, 1508, 1509, 1768, 1779, 1795, 2984, 2995, 3026, 3033, 3052, 3060, 3068, 3109, 3119, 3123, 3151, 3184
Zero-point energy: 127.6 kcal/mol
Entropy at 298.15 K (vibrations below 60 cm^-1 counted as 60): 476.5 J/(mol K)
Rotational constants (GHz): 1.335, 0.485, 0.383

25
COC(=O)[C@@H]1CCC(=O)[C@H](C=O)C1
H -0.5821 1.5081 0.6558
C 0.4744 -1.5098 -0.6800
H -4.1032 0.4965 -0.3885
C 1.8452 0.3658 0.2371
H -2.1663 -0.3468 1.0384
H 3.2127 2.5186 2.1927
H 4.0880 1.2354 1.3110
C -0.8812 -2.2180 -0.6317
O -2.9257 2.1147 -0.5753
C -2.0103 -1.2460 -0.8649
O 2.6572 0.2521 -0.6450
H -0.9520 -3.0113 -1.3724
H 0.6669 -1.1398 -1.6880
C -3.0988 0.9424 -0.3498
H -1.0242 -2.6593 0.3597
O 2.0126 1.1670 1.3009
C -1.9748 -0.0012 0.0129
H 0.3668 -0.6891 1.3141
C 0.5087 -0.3352 0.2885
C -0.6024 0.6686 -0.0362
O -2.8725 -1.4202 -1.6969
H 1.2710 -2.2157 -0.4495
H -0.4421 1.0764 -1.0370
C 3.2374 1.9113 1.2958
H 3.2944 2.5355 0.4084